Conformers (calculated, isolated molecules, atoms numbered as in the SMILES, hydrogens last, machine-learned potential, ±0.1 kcal/mol)

**C#Cc1cccn1[C@H](CO)/C(CO)=N\[C@@H]1CCCCO1**

| conformer | shape | relative energy (kcal/mol) |
| --- | --- | --- |
| 1 | C6-N7-C8-C9 14°; N7-C8-C9-O10 -64°; C8-C9-O10-H28 -24°; N7-C8-C11-C12 -146°; C8-C11-C12-O13 -175°; N14 on C15 equatorial; hydrogen bond O10-H···O20 1.78 Å; hydrogen bond O13-H···N14 1.96 Å | 0.00 |
| 2 | C6-N7-C8-C9 2°; N7-C8-C9-O10 -57°; C8-C9-O10-H28 -54°; N7-C8-C11-C12 -138°; C8-C11-C12-O13 -174°; N14 on C15 axial; hydrogen bond O10-H···O20 1.87 Å; hydrogen bond O13-H···N14 1.96 Å | 0.92 |
| 3 | C6-N7-C8-C9 16°; N7-C8-C9-O10 -67°; C8-C9-O10-H28 -18°; N7-C8-C11-C12 -150°; C8-C11-C12-O13 45°; N14 on C15 equatorial; hydrogen bond O10-H···O20 1.78 Å | 3.30 |
| 4 | C6-N7-C8-C9 39°; N7-C8-C9-O10 172°; C8-C9-O10-H28 -41°; N7-C8-C11-C12 18°; C8-C11-C12-O13 179°; N14 on C15 axial; hydrogen bond O10-H···O20 1.96 Å; hydrogen bond O13-H···N14 1.93 Å | 3.36 |
| 5 | C6-N7-C8-C9 -151°; N7-C8-C9-O10 52°; C8-C9-O10-H28 -83°; N7-C8-C11-C12 30°; C8-C11-C12-O13 176°; N14 on C15 axial; hydrogen bond O13-H···N14 1.96 Å | 4.38 |

**C/C(=C/c1ccco1)N(C)C**

| conformer | shape | relative energy (kcal/mol) |
| --- | --- | --- |
| 1 | C2-C3-C4-C5 -6°; C1-C2-N9-C10 106° | 0.00 |
| 2 | C2-C3-C4-C5 143°; C1-C2-N9-C10 -43° | 1.20 |
| 3 | C2-C3-C4-C5 160°; C1-C2-N9-C10 -10° | 1.66 |

**N#CCCCCCF**

| conformer | shape | relative energy (kcal/mol) |
| --- | --- | --- |
| 1 | C2-C3-C4-C5 63°; C3-C4-C5-C6 -179°; C4-C5-C6-C7 -177°; C5-C6-C7-F8 63° | 0.00 |
| 2 | C2-C3-C4-C5 54°; C3-C4-C5-C6 56°; C4-C5-C6-C7 60°; C5-C6-C7-F8 -73° | 0.17 |
| 3 | C2-C3-C4-C5 -55°; C3-C4-C5-C6 -59°; C4-C5-C6-C7 -174°; C5-C6-C7-F8 63° | 0.27 |
| 4 | C2-C3-C4-C5 180°; C3-C4-C5-C6 179°; C4-C5-C6-C7 -180°; C5-C6-C7-F8 62° | 0.33 |
| 5 | C2-C3-C4-C5 179°; C3-C4-C5-C6 -177°; C4-C5-C6-C7 -63°; C5-C6-C7-F8 -57° | 0.79 |

**CC(=O)OC[C@H](O)[C@H](O)C(C)=O**

| conformer | shape | relative energy (kcal/mol) |
| --- | --- | --- |
| 1 | C1-C2-O4-C5 -174°; C2-O4-C5-C6 -88°; O4-C5-C6-O7 64°; C5-C6-O7-H19 10°; C5-C6-C8-O9 -53°; hydrogen bond O7-H···O3 1.92 Å; hydrogen bond O9-H···O12 1.92 Å | 0.00 |
| 2 | C1-C2-O4-C5 174°; C2-O4-C5-C6 81°; O4-C5-C6-O7 -81°; C5-C6-O7-H19 23°; C5-C6-C8-O9 -55°; hydrogen bond O7-H···O3 1.85 Å; hydrogen bond O9-H···O12 1.91 Å | 0.02 |
| 3 | C1-C2-O4-C5 179°; C2-O4-C5-C6 -79°; O4-C5-C6-O7 -64°; C5-C6-O7-H19 -73°; C5-C6-C8-O9 66°; hydrogen bond O9-H···O12 1.98 Å | 0.33 |
| 4 | C1-C2-O4-C5 173°; C2-O4-C5-C6 -159°; O4-C5-C6-O7 -175°; C5-C6-O7-H19 -74°; C5-C6-C8-O9 63°; hydrogen bond O7-H···O9 2.28 Å; hydrogen bond O9-H···O12 1.99 Å | 0.38 |